## Calculated torsional energies (isolated molecules, the rest relaxed at each angle, atoms numbered as in the SMILES, hydrogens last, machine-learned potential, ±0.004 eV)

### O=C1C=CC=C[C@@H]1[C@@H]1CO1

C6-C7-C8-C9 angle (degrees),relative energy (eV)
-150,0.163
-120,0.143
-90,0.142
-60,0.187
-30,0.186
0,0.077
30,0.053
60,0.087
90,0.103
120,0.020
150,0.000
180,0.081

### C1=CC1[C@@H]1CO1

C2-C3-C4-C5 angle (degrees),relative energy (eV)
-150,0.055
-120,0.105
-90,0.066
-60,0.032
-30,0.039
0,0.039
30,0.043
60,0.033
90,0.074
120,0.089
150,0.026
180,0.000

### CCCC#CCl

C1-C2-C3-C4 angle (degrees),relative energy (eV)
-150,0.073
-120,0.150
-90,0.067
-60,0.000
-30,0.095
0,0.188
30,0.095
60,0.000
90,0.067
120,0.150
150,0.073
180,0.003